## Geometry (calculated, isolated molecules, Å, at the energy minimum)

### C[Si](C)(CCCO)c1ccccc1, C11H18OSi

Rotational constants (GHz): 0.875, 0.555, 0.471

31
C[Si](C)(CCCO)c1ccccc1
H 0.521 0.424 3.167
H 0.830 2.139 2.903
H 2.234 1.379 -2.406
H -1.034 -3.784 1.293
O 0.415 0.528 -2.346
C 0.174 1.310 2.633
H 2.449 0.292 1.167
H 2.449 1.697 0.139
H -1.577 2.724 0.326
C 1.825 0.379 -2.255
C -2.695 -1.619 -0.711
C -0.554 -1.706 1.048
H -3.530 -1.579 -1.398
C -1.293 -2.858 0.799
H 2.193 -0.258 -3.064
C -1.949 -0.471 -0.457
H -2.214 0.451 -0.960
H 1.812 -1.158 -0.775
H 0.032 3.427 0.227
H -2.945 -3.708 -0.278
C -2.367 -2.816 -0.084
Si 0.173 1.038 0.779
H -0.581 2.452 -1.115
C -0.862 -0.489 0.426
C 2.275 -0.176 -0.917
C -0.562 2.547 -0.031
C 1.968 0.723 0.283
H 3.352 -0.352 -0.980
H 0.012 -0.321 -2.148
H -0.829 1.545 2.993
H 0.277 -1.760 1.743

### C[Si](C)(CCCO)c1cn(CO)nn1, C8H17N3O2Si

Rotational constants (GHz): 0.942, 0.369, 0.313

31
C[Si](C)(CCCO)c1cn(CO)nn1
C 0.261 1.681 2.122
C -1.942 2.402 -1.148
O 4.165 -2.322 -1.434
H -3.488 0.947 -1.140
C 2.868 -2.549 -1.896
H 2.789 -2.468 -2.978
H 1.220 1.387 2.553
H -2.108 2.641 -2.204
H 2.586 -3.544 -1.569
H 4.477 -1.494 -1.807
H -2.736 1.303 1.251
C 1.270 -1.607 -0.166
H 0.415 2.509 1.435
H -2.514 3.116 -0.555
H -0.047 1.942 -1.262
H 1.348 -2.429 0.523
Si -0.530 0.236 1.257
N 0.874 0.247 -1.287
N 1.916 -1.604 -1.352
H -1.908 0.293 -1.522
H -0.379 2.024 2.938
C -2.262 0.563 0.597
H 0.319 -1.419 2.918
C 0.584 -0.413 -0.112
C -2.431 0.992 -0.864
H -1.328 -0.926 3.290
H -1.037 -2.088 2.000
H -2.815 -0.368 0.754
C -0.650 -1.184 2.474
O -0.587 2.599 -0.796
N 1.672 -0.468 -2.021

### C[Si](C)(CCN)C1CC1, C7H17NSi

Rotational constants (GHz): 1.690, 0.985, 0.829

26
C[Si](C)(CCN)C1CC1
H -1.492 1.975 0.573
C 1.313 0.592 -0.330
H -1.810 -1.832 0.130
H 3.191 1.728 0.057
C 2.524 -0.272 -0.622
C -2.223 -0.334 -1.353
H -0.525 1.887 2.047
H 1.068 1.300 -1.111
H -0.337 -1.605 2.546
H -0.618 -1.755 -1.145
C 2.638 0.851 0.358
H 2.536 -1.281 -0.233
C 0.501 -1.205 1.970
H -1.997 0.926 1.903
H 1.152 -0.674 2.666
H 1.057 -2.055 1.572
H 3.005 -0.155 -1.582
H -2.126 1.178 -2.738
H 2.730 0.597 1.404
H -2.914 0.208 -0.705
H -2.827 -1.009 -1.970
Si -0.137 -0.088 0.607
C -1.133 1.304 1.354
H -0.837 0.192 -2.756
N -1.492 0.660 -2.142
C -1.249 -1.134 -0.499

### C[Si](C)(CCN)[C@H]1CCC[C@H]2[C@@H](CN)[C@@H](NO)[C@H]21, C13H29N3OSi

Rotational constants (GHz): 0.641, 0.223, 0.199

47
C[Si](C)(CCN)[C@H]1CCC[C@H]2[C@@H](CN)[C@@H](NO)[C@H]21
N -3.863 3.425 -0.452
C 3.203 -1.737 -0.727
C 0.094 1.340 -2.768
C -0.095 1.068 0.126
H 2.425 -1.571 3.971
H -0.118 1.173 -3.826
N -2.025 -0.504 -0.209
H 3.672 -2.605 -0.265
H -1.454 0.171 1.696
H -0.266 -0.689 -2.180
H -1.932 1.128 -2.153
H -1.394 -1.296 -0.220
H -3.669 1.417 -0.927
H -3.885 -0.895 -0.140
H 4.149 -2.385 2.448
C 0.548 0.038 -2.112
Si 1.663 -1.260 0.219
H 1.394 -0.380 -2.662
H 3.927 -0.919 -0.738
N 3.255 -2.860 2.472
H -0.335 -2.610 0.934
H -3.706 4.057 0.323
H 0.388 1.514 0.998
H -0.411 3.182 -0.522
C 0.953 0.268 -0.647
C 2.050 -0.773 2.000
H -3.269 3.748 -1.205
H -4.151 1.734 0.725
H 0.906 2.072 -2.715
C -3.482 2.065 -0.071
H 2.969 -1.984 -1.764
H 1.288 -2.508 3.016
C -1.151 1.884 -2.073
H 0.097 -2.949 -0.751
H -1.895 2.531 1.282
H 1.066 -3.604 0.565
H -1.512 2.781 -2.583
C 2.221 -1.945 2.961
C -1.446 0.513 0.657
C -2.044 1.919 0.387
H 2.951 -0.150 2.014
H 1.831 0.932 -0.691
H 1.242 -0.135 2.371
C 0.499 -2.730 0.241
H 3.363 -3.640 3.106
O -3.175 -1.027 0.491
C -0.873 2.196 -0.603

### C[Si](C)(CCN)[C@H]1CCC[C@H]2[C@@H](CN)[C@@H](NO)[C@@H]21, C13H29N3OSi

Rotational constants (GHz): 0.461, 0.318, 0.216

47
C[Si](C)(CCN)[C@H]1CCC[C@H]2[C@@H](CN)[C@@H](NO)[C@@H]21
H 2.289 1.974 1.582
H 1.703 2.070 3.243
H -1.481 2.741 1.719
H -1.986 0.637 0.605
H -1.550 4.829 0.412
H 1.653 -4.288 -1.264
H -0.594 5.011 -0.886
C -1.119 1.145 0.167
H -2.274 3.042 -1.218
H -3.199 -0.708 -2.320
H 1.576 -0.360 3.421
C 0.219 0.468 0.524
Si 0.550 -2.138 -0.730
H -1.256 -3.622 -0.071
H -2.454 -1.419 -0.162
N -2.342 -1.240 -2.226
O -2.557 2.124 -1.379
C 1.112 -1.217 -2.256
C 2.150 0.050 2.584
C 1.730 -3.568 -0.447
C -0.687 2.337 1.087
H 2.346 -1.896 1.695
H -1.450 0.572 -1.731
C 1.653 1.483 2.324
C 0.250 1.322 1.790
H 0.953 0.886 -0.175
H 2.766 -3.232 -0.399
H -0.349 0.810 2.550
H 1.107 -1.880 -3.123
H 2.135 -0.856 -2.125
N -1.291 1.447 -1.233
H 0.630 3.088 -0.438
C -0.015 3.476 0.349
H -1.094 -3.607 -1.804
C -2.391 -2.081 -1.027
N -1.036 4.318 -0.296
C 2.010 -0.905 1.384
H 3.195 0.065 2.900
H 0.477 -0.362 -2.483
H 2.703 -0.579 0.599
C -1.142 -2.949 -0.927
H 1.506 -4.098 0.481
H -0.091 -1.396 1.534
C 0.587 -0.988 0.772
H -3.281 -2.719 -1.002
H 0.611 4.039 1.050
H -2.269 -1.823 -3.051

### C[Si](C)(CCN)O/N=C/c1nccnn1, C8H15N5OSi

Rotational constants (GHz): 1.291, 0.212, 0.196

30
C[Si](C)(CCN)O/N=C/c1nccnn1
H 2.162 0.804 -6.395
C -1.482 -1.892 2.476
H 1.320 0.538 1.029
N -0.291 0.967 3.977
C 0.773 0.211 1.917
C 1.760 0.407 -5.474
H -3.000 0.262 0.544
C 0.561 1.388 2.860
H -1.820 -1.451 3.413
H -0.714 -2.633 2.701
H 1.524 1.796 3.184
H 1.395 -0.548 2.402
H -1.716 1.427 0.214
H -2.322 -2.411 2.013
N 1.015 -1.419 -4.335
O -0.494 -1.461 -0.053
C -2.100 0.723 0.952
C 0.794 -0.614 -3.292
H -2.376 1.273 1.852
H 0.071 -2.366 -2.187
H 1.716 2.279 -4.383
C 0.250 -1.299 -2.115
N 1.511 -0.894 -5.453
C 1.513 1.215 -4.362
H -0.476 1.743 4.599
H 0.037 2.186 2.334
N 0.008 -0.638 -1.050
H 0.189 0.267 4.529
Si -0.831 -0.570 1.353
N 1.024 0.710 -3.248